# Reaction energies, computed (gas phase, 298.15 K, machine-learned potential, ±0.6 kcal/mol)

reaction,type,ΔH (kcal/mol)
CC(=O)CC(O)CC(C)C + [H][H] (hydrogen) ⇌ CC(C)CC(O)CC(C)O,hydrogenation of the C=O bond,-11.1